Geometry, calculated (gas phase, Å, at the energy minimum)

20
C7H5BrF3NO2S
N -1.0939 -1.1267 -1.3102
O -0.4780 -0.1338 3.5095
H -1.3082 -1.7288 1.9910
C -0.0485 0.6845 2.4412
H -0.2065 0.2771 4.3309
H 0.6587 2.1842 -0.8808
C -0.4254 0.0273 1.1494
S -0.1329 0.8898 -2.7802
O 0.5000 1.8707 0.0206
F 1.4446 -1.1525 -3.2612
Br -2.2335 -3.3962 -0.2696
C 1.4909 0.1628 -3.1108
C -1.0571 -1.1975 1.0873
H -0.5110 1.6746 2.4802
F 1.9535 0.7014 -4.2365
H 1.0352 0.8310 2.4562
C -0.1212 0.6759 -0.0559
C -0.4722 0.0572 -1.2512
F 2.3689 0.4192 -2.1370
C -1.3633 -1.7201 -0.1731
SMILES: OCc1cc(Br)nc(SC(F)(F)F)c1O